# Conformers (calculated, gas phase, atoms numbered as in the SMILES, hydrogens last, ±0.1 kcal/mol)

## FC(F)(F)O[C@@H]1CCS[C@@H]2CC[C@H]12

conformer	shape	relative energy (kcal/mol)
1	F1-C2-O5-C6 62°; C2-O5-C6-C7 -134°; O5 on C6 equatorial; C11 on C10 axial; C12 on C13 axial	0.00
2	F1-C2-O5-C6 178°; C2-O5-C6-C7 -107°; O5 on C6 axial; C11 on C10 axial; C12 on C13 axial	0.79
3	F1-C2-O5-C6 -43°; C2-O5-C6-C7 -68°; O5 on C6 equatorial; C11 on C10 axial; C12 on C13 axial	0.95
4	F1-C2-O5-C6 179°; C2-O5-C6-C7 -109°	2.18
5	F1-C2-O5-C6 48°; C2-O5-C6-C7 36°; O5 on C6 equatorial; C11 on C10 axial; C12 on C13 axial	3.40

## FC(F)(F)O[C@@H]1CCS[C@H]2CC[C@@H]21

conformer	shape	relative energy (kcal/mol)
1	F1-C2-O5-C6 -179°; C2-O5-C6-C7 -124°; O5 on C6 axial; C11 on C10 equatorial; C12 on C13 equatorial	0.00
2	F1-C2-O5-C6 -164°; C2-O5-C6-C7 -71°; O5 on C6 axial; C11 on C10 equatorial; C12 on C13 equatorial	0.75
3	F1-C2-O5-C6 -56°; C2-O5-C6-C7 -139°	3.02
4	F1-C2-O5-C6 170°; C2-O5-C6-C7 34°	7.71

## Nc1ccc(CB[N+](=O)[O-])cc1

conformer	shape	relative energy (kcal/mol)
1	H13-N1-C2-C3 -25°; C4-C5-C6-B7 86°; C5-C6-B7-N8 96°; C6-B7-N8-O9 98°	0.00
2	H13-N1-C2-C3 158°; C4-C5-C6-B7 87°; C5-C6-B7-N8 98°; C6-B7-N8-O9 99°	0.13
3	H13-N1-C2-C3 -160°; C4-C5-C6-B7 86°; C5-C6-B7-N8 96°; C6-B7-N8-O9 -7°	1.62
4	H13-N1-C2-C3 -27°; C4-C5-C6-B7 -95°; C5-C6-B7-N8 172°; C6-B7-N8-O9 89°	1.81

## COC(=O)c1cccc(NCC(C)C)c1

conformer	shape	relative energy (kcal/mol)
1	C1-O2-C3-O4 0°; O2-C3-C5-C6 -2°; C8-C9-N10-C11 -162°; C9-N10-C11-C12 65°; N10-C11-C12-C13 62°	0.00
2	C1-O2-C3-O4 0°; O2-C3-C5-C6 1°; C8-C9-N10-C11 24°; C9-N10-C11-C12 64°; N10-C11-C12-C13 60°	0.23
3	C1-O2-C3-O4 0°; O2-C3-C5-C6 -180°; C8-C9-N10-C11 23°; C9-N10-C11-C12 65°; N10-C11-C12-C13 -176°	0.49
4	C1-O2-C3-O4 0°; O2-C3-C5-C6 -2°; C8-C9-N10-C11 164°; C9-N10-C11-C12 -176°; N10-C11-C12-C13 63°	0.62
5	C1-O2-C3-O4 0°; O2-C3-C5-C6 -179°; C8-C9-N10-C11 163°; C9-N10-C11-C12 -177°; N10-C11-C12-C13 173°	0.66

## C=C(CO/C=C/CC(=O)O)Cc1ccccc1

conformer	shape	relative energy (kcal/mol)
1	C1-C2-C3-O4 10°; C2-C3-O4-C5 80°; C3-O4-C5-C6 -1°; C5-C6-C7-C8 126°; C6-C7-C8-O9 14°	0.00
2	C1-C2-C3-O4 128°; C2-C3-O4-C5 179°; C3-O4-C5-C6 -1°; C5-C6-C7-C8 -125°; C6-C7-C8-O9 -12°	0.62
3	C1-C2-C3-O4 127°; C2-C3-O4-C5 176°; C3-O4-C5-C6 2°; C5-C6-C7-C8 125°; C6-C7-C8-O9 13°	0.75
4	C1-C2-C3-O4 123°; C2-C3-O4-C5 -63°; C3-O4-C5-C6 145°; C5-C6-C7-C8 119°; C6-C7-C8-O9 2°	1.32
5	C1-C2-C3-O4 10°; C2-C3-O4-C5 82°; C3-O4-C5-C6 -8°; C5-C6-C7-C8 -127°; C6-C7-C8-O9 -10°	1.97

## C=C(CO/C=C\CC(=O)O)Cc1ccccc1

conformer	shape	relative energy (kcal/mol)
1	C1-C2-C3-O4 131°; C2-C3-O4-C5 -64°; C3-O4-C5-C6 173°; C5-C6-C7-C8 -84°; C6-C7-C8-O9 16°	0.00
2	C1-C2-C3-O4 131°; C2-C3-O4-C5 162°; C3-O4-C5-C6 -179°; C5-C6-C7-C8 103°; C6-C7-C8-O9 -98°	0.66
3	C1-C2-C3-O4 132°; C2-C3-O4-C5 -68°; C3-O4-C5-C6 170°; C5-C6-C7-C8 141°; C6-C7-C8-O9 9°	1.02
4	C1-C2-C3-O4 128°; C2-C3-O4-C5 -66°; C3-O4-C5-C6 161°; C5-C6-C7-C8 80°; C6-C7-C8-O9 118°	1.52
5	C1-C2-C3-O4 -9°; C2-C3-O4-C5 -76°; C3-O4-C5-C6 170°; C5-C6-C7-C8 79°; C6-C7-C8-O9 118°	2.31